## Geometry, calculated (gas phase, Å, at the energy minimum)

36
C12H19NO3S
C 0.902 -1.566 0.658
S -0.957 1.921 -0.455
H 2.631 0.687 2.504
H 3.032 0.705 -1.897
H 1.562 0.544 3.886
H -1.887 0.607 -2.784
O -2.435 -1.234 -1.985
H -0.703 0.276 3.791
O -1.630 -0.641 0.127
C 0.674 -0.113 0.575
H -1.660 0.184 2.310
C 1.921 0.539 -0.075
H -0.690 -1.190 2.810
H -1.531 1.951 0.753
H -1.293 -0.846 -3.595
H 1.956 -0.888 2.941
H 1.132 0.002 -3.413
C 1.744 0.180 2.876
C -1.482 -0.397 -2.624
H 0.074 -1.424 -1.669
C -0.551 0.103 -0.374
C 0.501 0.441 2.023
C -0.718 -0.100 2.768
H 1.788 1.620 -0.001
O -3.608 0.278 -0.680
H 2.792 0.276 0.519
H 2.446 -0.915 -1.567
N 1.130 -2.698 0.730
C -0.218 -0.376 -1.792
H -3.316 -1.646 -0.252
C 2.176 0.143 -1.525
H 0.398 1.522 1.908
H -3.092 1.064 -0.898
H 0.734 1.440 -2.487
C -2.772 -0.824 -0.703
C 0.953 0.372 -2.402
SMILES: CC(C)[C@]1(C#N)CCC[C@@H]2CO[C@H](O)O[C@]21S